# Proton affinities, calculated (gas phase, 298.15 K, from a machine-learned potential, ±0.4 kcal/mol)

## ON=Cc1ccncc1

ion formed: atom | proton affinity (kcal/mol)
ON=Cc1cc[nH+]cc1: N | 224.4
O[NH+]=Cc1ccncc1: N | 198.6
[OH2+]N=Cc1ccncc1: O | 174.4

## CC(=O)NC=O

CC(=O)NC=[OH+]: O | 199.5
CC(=[OH+])NC=O: O | 195.4